# Conformers of O=C(O)[C@@H](COC(F)(F)F)Oc1ccccc1 (computed, gas phase, atoms numbered as in the SMILES, hydrogens last, ±0.004 eV)

{"conformer": "1", "shape": "O1-C2-O3-H18 -178°; O1-C2-C4-C5 75°; C2-C4-C5-O6 58°; C4-C5-O6-C7 177°; C5-O6-C7-F8 58°", "delta_e_ev": 0.000}
{"conformer": "2", "shape": "O1-C2-O3-H18 2°; O1-C2-C4-C5 86°; C2-C4-C5-O6 -166°; C4-C5-O6-C7 -168°; C5-O6-C7-F8 63°", "delta_e_ev": 0.002}
{"conformer": "3", "shape": "O1-C2-O3-H18 1°; O1-C2-C4-C5 115°; C2-C4-C5-O6 -57°; C4-C5-O6-C7 174°; C5-O6-C7-F8 -62°", "delta_e_ev": 0.014}
{"conformer": "4", "shape": "O1-C2-O3-H18 -179°; O1-C2-C4-C5 57°; C2-C4-C5-O6 60°; C4-C5-O6-C7 180°; C5-O6-C7-F8 -59°", "delta_e_ev": 0.017}
{"conformer": "5", "shape": "O1-C2-O3-H18 1°; O1-C2-C4-C5 -96°; C2-C4-C5-O6 -172°; C4-C5-O6-C7 101°; C5-O6-C7-F8 -56°", "delta_e_ev": 0.029}